# Heats of reaction (calculated, gas phase, 298.15 K, ±0.6 kcal/mol)

reaction	ΔH (kcal/mol)	ΔG (kcal/mol)
COC(C)NO → COC(C)=NO + hydrogen ([H][H])	9.4	0.7
CC(=NO)OCCl + hydrogen chloride (Cl) → COC(C)=NO + chlorine (ClCl)	28.5	28.2
ethane (CC) + COC=NO → COC(C)=NO + methane (C)	-9.3	-8.9
COC(CCl)=NO + hydrogen chloride (Cl) → COC(C)=NO + chlorine (ClCl)	23.5	22.7
CC(=O)CSCS(C)=O + water (O) → CSCSCC(C)=O + hydrogen peroxide (OO)	52.1	49.4
acetone (CC(C)=O) + CSCSC → CSCSCC(C)=O + methane (C)	-3.2	-0.8
CSCS(=O)CC(C)=O + water (O) → CSCSCC(C)=O + hydrogen peroxide (OO)	50.3	48.5
CSCSCC(C)=NO + water (O) → CSCSCC(C)=O + hydroxylamine (NO)	9.3	7.5
CSCSCC(C)O → CSCSCC(C)=O + hydrogen ([H][H])	15.5	6.2
CSCSCC(C)(O)O → CSCSCC(C)=O + water (O)	5.9	-6.2
acetaldehyde (CC=O) + CCSCSC → CSCSCC(C)=O + methane (C)	-9.6	-7.4
CSCSCC(=O)CCl + hydrogen chloride (Cl) → CSCSCC(C)=O + chlorine (ClCl)	24.3	23.0
CC#CCO + dimethyl ether (COC) → COCC#CCO + methane (C)	-2.2	-0.3
OCC#CCOCCl + hydrogen chloride (Cl) → COCC#CCO + chlorine (ClCl)	32.4	31.5
CC#CCOC + methanol (CO) → COCC#CCO + methane (C)	-2.6	-0.4
COCC#CC=O + hydrogen ([H][H]) → COCC#CCO	-18.5	-9.8
COCC=CCO → COCC#CCO + hydrogen ([H][H])	42.3	33.0
COC(Cl)C#CCO + hydrogen chloride (Cl) → COCC#CCO + chlorine (ClCl)	30.4	29.8
Cc1sc(Br)c(S)c1[N+](=O)[O-] + water (O) → Cc1cc(S)c(Br)s1 + nitric acid (O[N+](=O)[O-])	26.8	24.3
Cc1sc(Br)c(S)c1Cl + hydrogen chloride (Cl) → Cc1cc(S)c(Br)s1 + chlorine (ClCl)	28.1	27.7
Sc1cc(CCl)sc1Br + hydrogen chloride (Cl) → Cc1cc(S)c(Br)s1 + chlorine (ClCl)	25.8	25.1
Cc1cc(S)c(Cl)s1 + hydrogen bromide (Br) → Cc1cc(S)c(Br)s1 + hydrogen chloride (Cl)	-1.8	-1.8
OC1CCN(C2(Cl)CC2)C1 + hydrogen chloride (Cl) → OC1CCN(C2CC2)C1 + chlorine (ClCl)	33.1	32.5
CC(C)N1CCC(O)C1 → OC1CCN(C2CC2)C1 + hydrogen ([H][H])	37.2	29.2
OC1CN(C2CC2)CC1Cl + hydrogen chloride (Cl) → OC1CCN(C2CC2)C1 + chlorine (ClCl)	29.9	29.2
CCCN1CCC(O)C1 → OC1CCN(C2CC2)C1 + hydrogen ([H][H])	35.1	27.5
C1=CCN(C2CC2)C1 + water (O) → OC1CCN(C2CC2)C1	-11.8	-0.3
O=C1CCN(C2CC2)C1 + hydrogen ([H][H]) → OC1CCN(C2CC2)C1	-13.9	-5.1
C1=CN(C2CC2)CC1 + water (O) → OC1CCN(C2CC2)C1	-7.5	3.8
OCCCC1CC1 → OCCC1C2CC12 + hydrogen ([H][H])	46.0	37.4
CC1CC1CCO → OCCC1C2CC12 + hydrogen ([H][H])	48.4	39.9
(2-hydroxyethyl)cyclobutane (OCCC1CCC1) → OCCC1C2CC12 + hydrogen ([H][H])	48.2	39.4
OCCC1C2C(Cl)C12 + hydrogen chloride (Cl) → OCCC1C2CC12 + chlorine (ClCl)	32.1	31.1
C=CC1C2CC12 + water (O) → OCCC1C2CC12	-8.4	2.7
OC(Cl)CC1C2CC12 + hydrogen chloride (Cl) → OCCC1C2CC12 + chlorine (ClCl)	35.7	34.4
CCC1C2CC12 + methanol (CO) → OCCC1C2CC12 + methane (C)	-5.3	-3.5
O=CCC1C2CC12 + hydrogen ([H][H]) → OCCC1C2CC12	-17.0	-8.1
COC(=O)NCF + water (O) → O=C(O)NCF + methanol (CO)	4.6	3.5
O=C(O)NC(F)Cl + hydrogen chloride (Cl) → O=C(O)NCF + chlorine (ClCl)	28.4	28.1
NCF + O=C(O)O → O=C(O)NCF + water (O)	-4.4	-3.9
CNC(=O)NCF + water (O) → O=C(O)NCF + methylamine (CN)	4.4	3.5